# Tautomers (computed, isolated molecules, 298.15 K, ±0.5 kcal/mol)

| tautomer A | tautomer B | ΔH (A to B) (kcal/mol) | ΔG (A to B) (kcal/mol) |
| --- | --- | --- | --- |
| OC(C=CCF)=Cc1ccccc1 | O=C(C=CCF)Cc1ccccc1 | -5.0 | -5.4 |
| OCC=CC(O)=CC1CCC1 | O=C(C=CCO)CC1CCC1 | -8.9 | -8.9 |
| OCC=CC(O)=CCl | O=C(C=CCO)CCl | -4.7 | -5.3 |
| OCC=CC(O)=CS | O=C(C=CCO)CS | -4.5 | -5.0 |
| OCC=CC(O)C=S | O=C(C=CCO)CS | -15.5 | -16.2 |
| O=C(CC=Cc1ccccc1)CC1CO1 | O=C(C=CCc1ccccc1)CC1CO1 | 0.6 | 0.8 |
| OC(=CC1CO1)CC=Cc1ccccc1 | O=C(C=CCc1ccccc1)CC1CO1 | -5.3 | -5.6 |
| OC(C=CCc1ccccc1)=CC1CO1 | O=C(C=CCc1ccccc1)CC1CO1 | -4.2 | -4.7 |
| OC(=CC=Cc1ccccc1)CC1CO1 | O=C(C=CCc1ccccc1)CC1CO1 | -1.4 | -2.1 |
| OC(=CC=Cc1ccccc1)CCl | O=C(C=CCc1ccccc1)CCl | -2.3 | -2.6 |
| OC(C=CCc1ccccc1)=CCl | O=C(C=CCc1ccccc1)CCl | -5.3 | -5.8 |
| OC(=CCl)CC=Cc1ccccc1 | O=C(C=CCc1ccccc1)CCl | -5.7 | -6.0 |
| O=C(CCl)CC=Cc1ccccc1 | O=C(C=CCc1ccccc1)CCl | 0.4 | 0.5 |
| OC(=CF)CC=Cc1ccccc1 | O=C(C=CCc1ccccc1)CF | -8.4 | -8.8 |
| OC(=CC=Cc1ccccc1)CF | O=C(C=CCc1ccccc1)CF | -3.0 | -3.3 |
| OC(C=CCc1ccccc1)=CF | O=C(C=CCc1ccccc1)CF | -8.0 | -8.5 |
| O=C(CF)CC=Cc1ccccc1 | O=C(C=CCc1ccccc1)CF | 0.6 | 0.9 |
| OC(=CC=Cc1ccccc1)CS | O=C(C=CCc1ccccc1)CS | -1.9 | -2.3 |
| OC(C=CCc1ccccc1)=CS | O=C(C=CCc1ccccc1)CS | -4.0 | -4.4 |
| OC(=CS)CC=Cc1ccccc1 | O=C(C=CCc1ccccc1)CS | -4.5 | -4.8 |
| OC(C=S)C=CCc1ccccc1 | O=C(C=CCc1ccccc1)CS | -14.9 | -15.2 |
| OC(C=CF)=CC1CC1 | O=C(C=CF)CC1CC1 | -6.8 | -7.4 |
| O=CC=C(O)CB(O)O | O=C(C=CO)CB(O)O | -1.6 | -1.6 |
| O=CCC(O)=CB(O)O | O=C(C=CO)CB(O)O | -10.5 | -9.4 |
| O=CCC(=O)CB(O)O | O=C(C=CO)CB(O)O | -5.4 | -3.9 |
| OC=CC(O)=CB(O)O | O=C(C=CO)CB(O)O | -14.4 | -14.0 |
| O=CCC(=O)CC1CCC1 | O=C(C=CO)CC1CCC1 | -4.7 | -3.5 |
| OC=CC(O)=CC1CCC1 | O=C(C=CO)CC1CCC1 | -16.5 | -16.2 |
| O=CCC(O)=CC1CCC1 | O=C(C=CO)CC1CCC1 | -13.2 | -12.4 |
| O=CC=C(O)CC1CCC1 | O=C(C=CO)CC1CCC1 | -0.2 | -0.3 |
| OC=CC(O)=CC1CO1 | O=C(C=CO)CC1CO1 | -10.4 | -10.7 |
| O=CCC(=O)CC1CO1 | O=C(C=CO)CC1CO1 | -4.1 | -3.1 |
| O=CC=C(O)CC1CO1 | O=C(C=CO)CC1CO1 | -0.7 | -0.6 |
| O=CCC(O)=CC1CO1 | O=C(C=CO)CC1CO1 | -9.6 | -8.8 |